Conformers (calculated, isolated molecules, atoms numbered as in the SMILES, hydrogens last, ±0.1 kcal/mol):

**CCc1oc(NN)c(S(=O)(=O)CNCNO)c1C=O**

| conformer | shape | ΔE (kcal/mol) |
| --- | --- | --- |
| 1 | C1-C2-C3-O4 -63°; O4-C5-N6-N7 28°; C5-N6-N7-H26 -78°; C5-C8-S9-O10 -8°; C8-S9-C12-N13 43°; hydrogen bond N6-H···O10 2.02 Å | 0.00 |
| 2 | C1-C2-C3-O4 -60°; O4-C5-N6-N7 -30°; C5-N6-N7-H26 -37°; C5-C8-S9-O10 6°; C8-S9-C12-N13 -64°; hydrogen bond N6-H···O10 2.09 Å | 0.07 |
| 3 | C1-C2-C3-O4 64°; O4-C5-N6-N7 -29°; C5-N6-N7-H26 -40°; C5-C8-S9-O10 -125°; C8-S9-C12-N13 152°; hydrogen bond N6-H···O11 2.04 Å; hydrogen bond N13-H···O10 2.28 Å; hydrogen bond O16-H···O19 2.00 Å | 0.13 |
| 4 | C1-C2-C3-O4 -67°; O4-C5-N6-N7 -24°; C5-N6-N7-H26 76°; C5-C8-S9-O10 11°; C8-S9-C12-N13 -74°; hydrogen bond N6-H···O10 2.02 Å | 0.55 |
| 5 | C1-C2-C3-O4 -66°; O4-C5-N6-N7 147°; C5-N6-N7-H26 -27°; C5-C8-S9-O10 -132°; C8-S9-C12-N13 -67°; hydrogen bond N7-H···O11 2.14 Å | 2.93 |

**CCc1oc(OC)cc1[C@H](Cl)/C(=N\O)C(F)(F)F**

| conformer | shape | ΔE (kcal/mol) |
| --- | --- | --- |
| 1 | C1-C2-C3-O4 73°; O4-C5-O6-C7 -180°; C8-C9-C10-Cl11 39°; C9-C10-C12-N13 -142°; C12-N13-O14-H29 -180° | 0.00 |
| 2 | C1-C2-C3-O4 -64°; O4-C5-O6-C7 -179°; C8-C9-C10-Cl11 45°; C9-C10-C12-N13 -142°; C12-N13-O14-H29 -180° | 0.21 |
| 3 | C1-C2-C3-O4 64°; O4-C5-O6-C7 -180°; C8-C9-C10-Cl11 57°; C9-C10-C12-N13 71°; C12-N13-O14-H29 178° | 0.79 |
| 4 | C1-C2-C3-O4 -57°; O4-C5-O6-C7 -180°; C8-C9-C10-Cl11 -151°; C9-C10-C12-N13 -137°; C12-N13-O14-H29 -179° | 1.63 |

**CCc1oc(OC)nc1CO**

| conformer | shape | ΔE (kcal/mol) |
| --- | --- | --- |
| 1 | C1-C2-C3-O4 62°; O4-C5-O6-C7 -180°; N8-C9-C10-O11 -59°; C9-C10-O11-H22 49° | 0.00 |
| 2 | C1-C2-C3-O4 -67°; O4-C5-O6-C7 179°; N8-C9-C10-O11 -59°; C9-C10-O11-H22 48° | 0.05 |
| 3 | C1-C2-C3-O4 -69°; O4-C5-O6-C7 -180°; N8-C9-C10-O11 177°; C9-C10-O11-H22 178° | 1.94 |
| 4 | C1-C2-C3-O4 -65°; O4-C5-O6-C7 -180°; N8-C9-C10-O11 -79°; C9-C10-O11-H22 165° | 2.49 |

**CCc1occ(/N=C(/N)c2ncns2)c1B(O)O**

| conformer | shape | ΔE (kcal/mol) |
| --- | --- | --- |
| 1 | C1-C2-C3-O4 66°; C5-C6-N7-C8 -74°; N7-C8-N9-H25 165°; N7-C8-C10-N11 -169°; C6-C15-B16-O17 -174°; hydrogen bond O18-H···N7 2.09 Å | 0.00 |
| 2 | C1-C2-C3-O4 84°; C5-C6-N7-C8 -79°; N7-C8-N9-H25 8°; N7-C8-C10-N11 -170°; C6-C15-B16-O17 14°; hydrogen bond O17-H···N7 2.10 Å | 3.63 |
| 3 | C1-C2-C3-O4 -76°; C5-C6-N7-C8 101°; N7-C8-N9-H25 -164°; N7-C8-C10-N11 171°; C6-C15-B16-O17 -173° | 6.55 |
| 4 | C1-C2-C3-O4 -85°; C5-C6-N7-C8 -100°; N7-C8-N9-H25 164°; N7-C8-C10-N11 -171°; C6-C15-B16-O17 169° | 6.68 |

**CCc1occ(/N=C(\N)c2ncns2)c1B(O)O**

| conformer | shape | ΔE (kcal/mol) |
| --- | --- | --- |
| 1 | C1-C2-C3-O4 -73°; C5-C6-N7-C8 28°; N7-C8-N9-H25 165°; N7-C8-C10-N11 -172°; C6-C15-B16-O17 177°; hydrogen bond O18-H···N7 1.99 Å | 0.00 |
| 2 | C1-C2-C3-O4 -74°; C5-C6-N7-C8 -28°; N7-C8-N9-H25 -22°; N7-C8-C10-N11 172°; C6-C15-B16-O17 -179°; hydrogen bond O18-H···N7 1.99 Å | 0.04 |
| 3 | C1-C2-C3-O4 -85°; C5-C6-N7-C8 -114°; N7-C8-N9-H25 -168°; N7-C8-C10-N11 178°; C6-C15-B16-O17 171° | 9.17 |

**CCc1onc(C(F)F)c1OCO**

| conformer | shape | ΔE (kcal/mol) |
| --- | --- | --- |
| 1 | C1-C2-C3-O4 -71°; N5-C6-C7-F8 129°; C6-C10-O11-C12 -43°; C10-O11-C12-O13 -56°; O11-C12-O13-H22 93° | 0.00 |
| 2 | C1-C2-C3-O4 -66°; N5-C6-C7-F8 122°; C6-C10-O11-C12 -86°; C10-O11-C12-O13 -67°; O11-C12-O13-H22 85° | 0.23 |
| 3 | C1-C2-C3-O4 61°; N5-C6-C7-F8 124°; C6-C10-O11-C12 87°; C10-O11-C12-O13 -170°; O11-C12-O13-H22 67° | 2.00 |
| 4 | C1-C2-C3-O4 -69°; N5-C6-C7-F8 -32°; C6-C10-O11-C12 83°; C10-O11-C12-O13 -76°; O11-C12-O13-H22 84° | 2.33 |